Geometry, computed (isolated molecules, Å, at the energy minimum):

23
C6H13NO2S
H -0.1566 2.1805 2.7588
H -0.4634 3.0958 0.6323
H 1.3772 0.4002 2.0780
C 0.2509 0.0635 -0.4545
H 0.6796 -2.8699 -1.0273
C -0.0156 -0.6919 0.8441
O 0.0548 -0.0740 -3.0526
H 0.0283 -0.3104 2.9646
H 1.3164 0.2666 -0.5843
C 0.8490 -2.2595 -1.9089
H -1.0692 -0.9785 0.8633
H 1.8761 -1.9107 -1.9678
C 0.3047 0.2002 2.0418
S -0.2425 -0.8690 -1.8946
H -1.5159 1.3382 1.9981
O -1.5767 -1.3596 -1.6904
H -1.5826 1.1799 -0.4496
C -0.5039 1.3920 -0.4693
N -0.0628 2.1698 0.6808
H 0.5882 -2.8163 -2.8060
H -0.2778 1.9368 -1.3829
H 0.5744 -1.6080 0.8916
C -0.4327 1.5243 1.9347
SMILES: CS(=O)(=O)[C@@H]1CCCNC1

21
C9H12
H -1.6184 2.9848 -1.0031
H 1.1395 0.4170 0.8568
H 1.7410 2.0298 -1.1931
C -0.0218 -0.0998 -0.9939
C -1.0631 -0.9622 -0.3174
H 1.4855 -1.7610 2.7072
C -0.2741 -1.2764 0.7283
H 0.5982 3.1962 -1.8730
H 1.0780 1.7649 -2.7955
C 0.5314 -2.2590 2.8183
C 0.8953 -0.4471 0.2384
H 0.3718 -0.5322 -1.9188
H -2.0726 -1.2356 -0.5928
C -1.4530 1.9259 -0.8589
C 0.8385 2.1379 -1.7980
C -0.2947 1.3579 -1.2007
H 0.3896 -2.8812 3.6890
H -2.2565 1.3479 -0.4244
H -1.3857 -2.6054 2.0260
H 1.8045 -1.0002 0.0022
C -0.4336 -2.1021 1.9037
SMILES: C=CC1=C[C@@H](C(=C)C)C1